Computed heats of reaction (isolated molecules, 298.15 K, machine-learned potential, ±0.5 kcal/mol):

{"reaction": "C=C(C)CC(N)O → C=C(C)CC(N)=O + [H][H]", "reaction_enthalpy_kcal_per_mol": 1.6}